Vibrations (computed, gas phase, harmonic)

CN(C)/C=C(\c1ccc(C#N)cc1)C1CC1, C14H16N2

Vibrational wavenumbers, cm⁻¹: 36, 55, 70, 82, 96, 124, 141, 167, 169, 212, 221, 269, 292, 299, 334, 392, 408, 417, 449, 503, 537, 550, 577, 615, 658, 685, 750, 790, 806, 836, 856, 862, 868, 894, 912, 941, 984, 1002, 1035, 1045, 1051, 1077, 1079, 1087, 1125, 1132, 1140, 1159, 1176, 1197, 1205, 1217, 1225, 1238, 1282, 1309, 1338, 1358, 1398, 1424, 1440, 1448, 1469, 1474, 1497, 1504, 1510, 1512, 1521, 1546, 1594, 1652, 1685, 2276, 2969, 2982, 3091, 3092, 3136, 3137, 3139, 3148, 3158, 3163, 3195, 3199, 3209, 3214, 3229, 3246
Zero-point energy: 168.1 kcal/mol
Entropy at 298.15 K (vibrations below 60 cm^-1 counted as 60): 526.5 J/(mol K)
Rotational constants (GHz): 0.816, 0.323, 0.246

COc1ccc(CC(=O)OCOC(F)(F)F)cc1, C11H11F3O4

Vibrational wavenumbers, cm⁻¹: 12, 18, 25, 37, 52, 68, 93, 125, 156, 200, 219, 259, 296, 334, 351, 381, 423, 429, 435, 463, 519, 528, 546, 611, 633, 646, 655, 676, 722, 740, 806, 825, 836, 852, 866, 879, 951, 964, 977, 1032, 1068, 1082, 1094, 1126, 1149, 1172, 1183, 1198, 1206, 1213, 1228, 1256, 1277, 1294, 1322, 1332, 1337, 1353, 1363, 1456, 1461, 1480, 1482, 1507, 1517, 1518, 1555, 1631, 1664, 1820, 3022, 3081, 3091, 3120, 3144, 3160, 3180, 3182, 3196, 3208, 3223
Zero-point energy: 135.2 kcal/mol
Entropy at 298.15 K (vibrations below 60 cm^-1 counted as 60): 555.8 J/(mol K)
Rotational constants (GHz): 1.103, 0.145, 0.139

C#C[C@@H]1C[C@@H](F)[C@@H]1S(=O)(=O)[C@@H]1C[C@H](O)C[C@@H](N(C)C)[C@H]1[N+](=O)[O-], C14H21FN2O5S

Vibrational wavenumbers, cm⁻¹: 28, 31, 46, 62, 67, 73, 79, 100, 112, 132, 142, 165, 180, 197, 209, 220, 241, 249, 263, 270, 285, 323, 338, 362, 382, 393, 407, 415, 420, 444, 456, 475, 501, 518, 520, 548, 609, 627, 657, 661, 667, 722, 742, 774, 775, 793, 816, 839, 893, 913, 929, 933, 936, 961, 981, 1010, 1018, 1049, 1067, 1073, 1080, 1095, 1105, 1109, 1125, 1126, 1144, 1158, 1178, 1188, 1198, 1206, 1217, 1221, 1254, 1260, 1267, 1276, 1283, 1302, 1303, 1320, 1331, 1347, 1355, 1368, 1376, 1379, 1397, 1402, 1410, 1415, 1421, 1446, 1448, 1474, 1480, 1488, 1491, 1499, 1509, 1516, 1526, 1613, 2183, 2952, 2960, 2981, 3017, 3043, 3068, 3072, 3083, 3090, 3097, 3099, 3111, 3118, 3120, 3126, 3136, 3147, 3150, 3169, 3463, 3802
Zero-point energy: 223.3 kcal/mol
Entropy at 298.15 K (vibrations below 60 cm^-1 counted as 60): 664.8 J/(mol K)
Rotational constants (GHz): 0.413, 0.173, 0.159

C#C[C@@H]1C[C@@H](F)[C@@H]1S(=O)(=O)[C@@H]1C[C@H](O)C[C@H](N(C)C)[C@@H]1[N+](=O)[O-], C14H21FN2O5S

Vibrational wavenumbers, cm⁻¹: 28, 45, 52, 74, 78, 86, 92, 108, 110, 120, 134, 153, 175, 198, 213, 223, 231, 243, 258, 271, 286, 299, 336, 340, 353, 376, 386, 393, 414, 421, 455, 487, 497, 521, 530, 544, 561, 579, 600, 655, 658, 712, 746, 760, 788, 816, 826, 871, 880, 921, 932, 945, 955, 967, 974, 1008, 1033, 1066, 1070, 1077, 1098, 1105, 1126, 1130, 1135, 1147, 1148, 1154, 1163, 1173, 1194, 1204, 1207, 1225, 1262, 1262, 1264, 1278, 1292, 1303, 1309, 1316, 1328, 1337, 1350, 1359, 1374, 1380, 1388, 1402, 1407, 1410, 1414, 1436, 1447, 1479, 1484, 1492, 1495, 1499, 1511, 1516, 1528, 1609, 2178, 2886, 2948, 2953, 3010, 3037, 3056, 3082, 3091, 3102, 3105, 3105, 3113, 3118, 3122, 3140, 3145, 3151, 3161, 3168, 3460, 3818
Zero-point energy: 223.0 kcal/mol
Entropy at 298.15 K (vibrations below 60 cm^-1 counted as 60): 664.6 J/(mol K)
Rotational constants (GHz): 0.393, 0.189, 0.159